Effects of one substituent, calculated (isolated molecules, 298.15 K, ±0.5 kcal/mol):

Bond dissociation enthalpy

substituent: molecule; product; bond dissociation enthalpy (kcal/mol)
fluoro: COCC(N)(C#N)CF; COCC([NH])(C#N)CF + [H]; 103.9
methylthio: COCC(N)(C#N)CSC; COCC([NH])(C#N)CSC + [H]; 102.6
H: COCC(C)(N)C#N; COCC(C)([NH])C#N + [H]; 103.9
4-methylphenyl: COCC(N)(C#N)Cc1ccc(C)cc1; COCC([NH])(C#N)Cc1ccc(C)cc1 + [H]; 103.4
4-aminophenyl: COCC(N)(C#N)Cc1ccc(N)cc1; COCC([NH])(C#N)Cc1ccc(N)cc1 + [H]; 103.3
ethynyl: C#CCC(N)(C#N)COC; C#CCC([NH])(C#N)COC + [H]; 103.8
methylsulfonyl: COCC(N)(C#N)CS(C)(=O)=O; COCC([NH])(C#N)CS(C)(=O)=O + [H]; 104.3

cyclopropyl: O=C(N[SiH3])NC1CC1; O=[C]NC1CC1 + [NH][SiH3]; 104.7
allyl: C=CCNC(=O)N[SiH3]; C=CCN[C]=O + [NH][SiH3]; 103.4
H: NC(=O)N[SiH3]; N[C]=O + [NH][SiH3]; 103.3
cyanomethyl: N#CCNC(=O)N[SiH3]; N#CCN[C]=O + [NH][SiH3]; 104.9
hydroxymethyl: O=C(N[SiH3])NCO; O=[C]NCO + [NH][SiH3]; 105.6
methyl: CNC(=O)N[SiH3]; CN[C]=O + [NH][SiH3]; 103.1
methoxymethyl: COCNC(=O)N[SiH3]; COCN[C]=O + [NH][SiH3]; 103.9

Loss of hydrogen from the alcohol

substituent: molecule; product; reaction enthalpy (kcal/mol)
allyl: C=CCCC(=O)C(O)CC#N; C=CCCC(=O)C(=O)CC#N + [H][H]; 22.8
4-methoxyphenyl: COc1ccc(CC(=O)C(O)CC#N)cc1; COc1ccc(CC(=O)C(=O)CC#N)cc1 + [H][H]; 22.2
H: CC(=O)C(O)CC#N; CC(=O)C(=O)CC#N + [H][H]; 21.8
difluoromethyl: N#CCC(O)C(=O)CC(F)F; N#CCC(=O)C(=O)CC(F)F + [H][H]; 22.1
4-chlorophenyl: N#CCC(O)C(=O)Cc1ccc(Cl)cc1; N#CCC(=O)C(=O)Cc1ccc(Cl)cc1 + [H][H]; 22.4
nitro: N#CCC(O)C(=O)C[N+](=O)[O-]; N#CCC(=O)C(=O)C[N+](=O)[O-] + [H][H]; 22.0
methoxycarbonyl: COC(=O)CC(=O)C(O)CC#N; COC(=O)CC(=O)C(=O)CC#N + [H][H]; 22.0